Reaction enthalpies from bond strengths (calculated, isolated molecules, 298.15 K, bond dissociation enthalpies in kJ/mol, ±2 kJ/mol):

O=C(C=CC(O)F)CCl + hydrogen fluoride (F) → O=C(C=CF)CCl + OCF; broken C-C in O=C(C=CC(O)F)CCl 422, F-H in hydrogen fluoride (F) 570; formed C-F in O=C(C=CF)CCl 520, C-H in OCF 412; ΔH 992 - 932 = 60 kJ/mol